Calculated conformers (isolated molecules, atoms numbered as in the SMILES, hydrogens last, ±0.4 kJ/mol):

**C1=C[C@@H]2[C@H](C=C1)[C@H]2C1CCC1**

conformer,shape,relative energy (kJ/mol)
1,C4-C7-C8-C9 -91°,0.0
2,C4-C7-C8-C9 -78°,6.0

**C1=C[C@@H]2[C@H](C=C1)[C@H]2Cc1ccccc1**

conformer,shape,relative energy (kJ/mol)
1,C4-C7-C8-C9 151°; C7-C8-C9-C10 -98°,0.0
2,C4-C7-C8-C9 152°; C7-C8-C9-C10 74°,0.1
3,C4-C7-C8-C9 -86°; C7-C8-C9-C10 84°,0.3
4,C4-C7-C8-C9 38°; C7-C8-C9-C10 90°,0.7
5,C4-C7-C8-C9 149°; C7-C8-C9-C10 51°,2.0

**C=CC[C@@H]1[C@@H]2C=CC=C[C@@H]21**

conformer,shape,relative energy (kJ/mol)
1,C1-C2-C3-C4 119°; C2-C3-C4-C5 155°,0.0
2,C1-C2-C3-C4 -5°; C2-C3-C4-C5 156°,0.9
3,C1-C2-C3-C4 -118°; C2-C3-C4-C5 155°,1.3

**CC(=O)C[C@@H]1[C@@H]2C=CC=C[C@@H]21**

conformer,shape,relative energy (kJ/mol)
1,C1-C2-C4-C5 173°; C2-C4-C5-C6 -76°,0.0
2,C1-C2-C4-C5 76°; C2-C4-C5-C6 -93°,3.3
3,C1-C2-C4-C5 33°; C2-C4-C5-C6 140°,6.7

**CC(=O)C[C@H]1[C@@H]2C=CC=C[C@@H]21**

conformer,shape,relative energy (kJ/mol)
1,C1-C2-C4-C5 58°; C2-C4-C5-C6 72°,0.0
2,C1-C2-C4-C5 48°; C2-C4-C5-C6 -162°,0.6
3,C1-C2-C4-C5 -180°; C2-C4-C5-C6 -156°,0.8
4,C1-C2-C4-C5 -101°; C2-C4-C5-C6 -50°,5.9
5,C1-C2-C4-C5 180°; C2-C4-C5-C6 -38°,6.8

**CC(=O)O[C@@H]1[C@@H]2C=CC=C[C@@H]21**

conformer,shape,relative energy (kJ/mol)
1,C1-C2-O4-C5 -175°; C2-O4-C5-C6 148°,0.0
2,C1-C2-O4-C5 5°; C2-O4-C5-C6 149°,25.7